# Computed acidities (gas phase, 298.15 K, machine-learned potential, ±0.6 kcal/mol)

## C=CCC(C)OC(=O)CBr

ion formed	atom	deprotonation enthalpy (kcal/mol)
C=CCC(C)OC(=O)[CH-]Br	C	358.7

## C=CCCC(=O)OC(C)CS(C)=O

ion formed	atom	deprotonation enthalpy (kcal/mol)
C=CC[CH-]C(=O)OC(C)CS(C)=O	C	357.9
C=CCCC(=O)OC(C)[CH-]S(C)=O	C	363.3
C=CCCC(=O)OC(C)CS([CH2-])=O	C	367.4

## CC#CCC(C)OC(=O)CCN

ion formed	atom	deprotonation enthalpy (kcal/mol)
CC#CCC(C)OC(=O)[CH-]CN	C	366.0
CC#CCC(C)OC(=O)CC[NH-]	N	390.5

## CC#CCC(C)OC(=O)C[SiH3]

ion formed	atom	deprotonation enthalpy (kcal/mol)
CC#CCC(C)OC(=O)[CH-][SiH3]	C	355.2

## CC(=O)CC(=O)OC(C)C[N+](=O)[O-]

ion formed	atom	deprotonation enthalpy (kcal/mol)
CC(=O)[CH-]C(=O)OC(C)C[N+](=O)[O-]	C	335.4
CC(=O)CC(=O)OC(C)[CH-][N+](=O)[O-]	C	341.3
[CH2-]C(=O)CC(=O)OC(C)C[N+](=O)[O-]	C	351.9

## CC(=O)CCC(=O)OC(C)Cc1cccs1

ion formed	atom	deprotonation enthalpy (kcal/mol)
CC(=O)[CH-]CC(=O)OC(C)Cc1cccs1	C	356.2
CC(=O)C[CH-]C(=O)OC(C)Cc1cccs1	C	358.8
[CH2-]C(=O)CCC(=O)OC(C)Cc1cccs1	C	360.3